**Isomers of C6H13NO2S (calculated, gas phase, 298.15 K, ±0.009 eV)**

{"isomer": "CO/C(CCCO)=N/CS", "relative_enthalpy_ev": 0.000}
{"isomer": "CO/C(CCCO)=N\\CS", "relative_enthalpy_ev": 0.111}